Relaxed molecules, calculated positions (Å). Atoms in the order of the SMILES, hydrogens last

## C#CC/C(O)=C/C(=O)CCC=C

atom  x (Å)  y (Å)  z (Å)
C1    -3.71  -2.35  1.58
C2    -3.55  -1.16  1.69
C3    -3.36  0.28   1.83
C4    -2.11  0.82   1.21
O5    -2.02  2.14   1.35
C6    -1.17  0.07   0.58
C7    0.01   0.70   0.01
O8    0.19   1.93   0.08
C9    1.02   -0.18  -0.67
C10   2.18   0.58   -1.30
C11   3.11   -0.35  -2.01
C12   4.39   -0.52  -1.69
H13   -3.85  -3.39  1.48
H14   -4.21  0.81   1.39
H15   -3.35  0.56   2.89
H16   -1.17  2.39   0.91
H17   -1.30  -0.99  0.50
H18   0.48   -0.78  -1.42
H19   1.38   -0.90  0.07
H20   1.78   1.32   -1.99
H21   2.71   1.13   -0.52
H22   2.69   -0.91  -2.84
H23   5.02   -1.21  -2.24
H24   4.84   0.02   -0.87

## COc1ccc(CC(OC)(OC)OC)cc1

atom  x (Å)  y (Å)  z (Å)
C1    -2.95  -4.23  -1.66
O2    -3.21  -3.10  -0.86
C3    -2.26  -2.12  -0.87
C4    -2.54  -1.00  -0.07
C5    -1.64  0.05   -0.01
C6    -0.44  0.01   -0.72
C7    0.55   1.15   -0.67
C8    1.13   1.42   0.72
O9    2.30   2.21   0.65
C10   2.13   3.47   0.03
O11   0.14   2.05   1.46
C12   0.45   2.24   2.83
O13   1.49   0.27   1.41
C14   2.53   -0.50  0.82
C15   -0.19  -1.10  -1.52
C16   -1.08  -2.17  -1.60
H17   -2.04  -4.74  -1.35
H18   -2.87  -3.96  -2.72
H19   -3.80  -4.90  -1.53
H20   -3.46  -0.98  0.48
H21   -1.86  0.90   0.62
H22   1.38   0.95   -1.35
H23   0.08   2.08   -1.00
H24   3.03   4.04   0.25
H25   1.26   4.00   0.43
H26   2.03   3.37   -1.05
H27   -0.30  2.92   3.22
H28   1.44   2.68   2.95
H29   0.41   1.30   3.37
H30   2.74   -1.30  1.52
H31   3.43   0.10   0.67
H32   2.22   -0.93  -0.13
H33   0.73   -1.14  -2.09
H34   -0.84  -3.01  -2.22